**Electron affinities of radicals, calculated (isolated molecules, 298.15 K, machine-learned potential, ±0.02 eV)**

{"radical": "C=CN1CC[C](C(C)=O)CC1=O", "anion": "C=CN1CC[C-](C(C)=O)CC1=O", "electron_affinity_ev": 2.011}
{"radical": "C=CN1CCC(C(C)=O)[CH]C1=O", "anion": "C=CN1CCC(C(C)=O)[CH-]C1=O", "electron_affinity_ev": 2.115}
{"radical": "C=CN1CCC(C(F)(F)F)[CH]C1=O", "anion": "C=CN1CCC(C(F)(F)F)[CH-]C1=O", "electron_affinity_ev": 2.200}
{"radical": "[CH2]C(=O)C1CCN(C=C)C(=O)C1", "anion": "C=CN1CCC(C([CH2-])=O)CC1=O", "electron_affinity_ev": 2.350}